**Calculated vibrations (isolated molecules, harmonic)**

**CN(c1ncns1)[C@@H]1CC[C@@H]2CC[C@@H](Br)C[C@@H]2O1, C12H18BrN3OS**

Frequencies (harmonic, cm-1): 17, 36, 55, 67, 121, 144, 155, 161, 204, 224, 227, 244, 247, 290, 317, 324, 346, 416, 423, 455, 492, 495, 536, 559, 604, 645, 662, 683, 730, 749, 769, 816, 852, 864, 884, 892, 911, 933, 941, 946, 998, 1003, 1022, 1055, 1056, 1082, 1101, 1121, 1125, 1140, 1149, 1154, 1190, 1203, 1209, 1229, 1247, 1255, 1286, 1289, 1305, 1326, 1331, 1343, 1343, 1351, 1372, 1372, 1377, 1392, 1394, 1414, 1420, 1433, 1461, 1478, 1487, 1490, 1493, 1497, 1501, 1502, 1526, 1572, 2981, 3018, 3027, 3032, 3036, 3038, 3050, 3053, 3060, 3079, 3083, 3093, 3096, 3107, 3108, 3120, 3163, 3221
Zero-point energy: 188.6 kcal/mol
Entropy at 298.15 K (vibrations below 60 cm^-1 counted as 60): 550.6 J/(mol K)
Rotational constants (GHz): 0.520, 0.139, 0.121

**CN(c1ncns1)[C@@H]1CC[C@@H]2CC[C@@H](Br)C[C@H]2O1, C12H18BrN3OS**

Frequencies (harmonic, cm-1): 33, 38, 63, 91, 117, 144, 152, 165, 191, 211, 237, 258, 311, 326, 327, 368, 378, 405, 434, 443, 466, 507, 528, 564, 567, 592, 668, 669, 736, 767, 784, 801, 863, 870, 885, 898, 915, 926, 932, 962, 1006, 1010, 1015, 1054, 1070, 1094, 1104, 1121, 1136, 1147, 1157, 1168, 1179, 1194, 1207, 1232, 1243, 1267, 1283, 1294, 1307, 1308, 1317, 1325, 1339, 1364, 1370, 1377, 1385, 1386, 1392, 1402, 1411, 1421, 1448, 1484, 1489, 1492, 1498, 1500, 1505, 1514, 1518, 1556, 2989, 3005, 3012, 3019, 3020, 3031, 3042, 3052, 3060, 3076, 3082, 3084, 3105, 3111, 3118, 3128, 3181, 3220
Zero-point energy: 188.7 kcal/mol
Entropy at 298.15 K (vibrations below 60 cm^-1 counted as 60): 543.7 J/(mol K)
Rotational constants (GHz): 0.465, 0.178, 0.139